Calculated tautomeric equilibria (gas phase, 298.15 K, ±0.4 kcal/mol):

tautomer A         tautomer B         ΔH (A to B) (kcal/mol)  ΔG (A to B) (kcal/mol)
C=CC1CC(=O)N(S)C1  C=CC1C=C(O)N(S)C1  22.5                    23.0
NCCOC(=O)C(N)CN    NCCOC(O)=C(N)CN    23.3                    23.3
NCCOC(=O)C(N)CN    N=C(CN)C(O)OCCN    18.3                    17.9
NCCOC(=O)C(N)CN    N=CC(N)C(O)OCCN    19.3                    19.1
NCCOC(=O)C(N)CN    NC=C(N)C(O)OCCN    20.1                    19.7
O=C(CO)CC(F)F      O=CC(O)CC(F)F      2.3                     2.5
O=C(CO)CC(F)F      OC=C(O)CC(F)F      7.5                     7.9
O=C(CO)CC(F)F      OCC(O)=CC(F)F      11.1                    11.1
CNC(=O)NCOC        CN=C(O)NCOC        16.8                    17.4
CNC(=O)NCOC        CNC(O)=NCOC        14.1                    14.7